# Bonds broken and formed (calculated, gas phase, 298.15 K, bond dissociation enthalpies in kJ/mol, ±3 kJ/mol)

CC(=O)CC=CC(O)Oc1ccccc1 + OO -> CC(=O)CC=CO + OC(O)Oc1ccccc1
Broken: C-C in CC(=O)CC=CC(O)Oc1ccccc1 423, O-O in OO 210
Formed: C-O in CC(=O)CC=CO 471, C-O in OC(O)Oc1ccccc1 432
ΔH = 633 - 903 = -270 kJ/mol